Computed dissociation curves of C[P@@H]OC(C)=O and CS (methanethiol), C···S (gas phase, molecules kept rigid in the shapes that they have in contact, zero with the same shapes far apart, from a machine-learned potential, ±0.004 eV):

| distance (Å) | energy (eV) |
| --- | --- |
| 2.96 | -0.088 |
| 3.16 | -0.173 |
| 3.36 | -0.193 |
| 3.56 | -0.182 |
| 3.76 | -0.160 |
| 4.06 | -0.124 |
| 4.36 | -0.093 |
| 4.86 | -0.057 |
| 5.36 | -0.036 |
| 6.36 | -0.015 |
| 7.36 | -0.007 |
| 9.36 | -0.003 |